## Electron affinities of radicals (computed, isolated molecules, 298.15 K, machine-learned potential, ±0.5 kcal/mol)

{"radical": "[O]Cc1ccccc1C1CC1", "anion": "[O-]Cc1ccccc1C1CC1", "electron_affinity_kcal_per_mol": 49.0}
{"radical": "[O]Cc1ccccc1CO", "anion": "[O-]Cc1ccccc1CO", "electron_affinity_kcal_per_mol": 66.8}
{"radical": "[O]Cc1ccccc1Cc1ccccc1", "anion": "[O-]Cc1ccccc1Cc1ccccc1", "electron_affinity_kcal_per_mol": 54.8}
{"radical": "[O]Cc1ccccc1Cl", "anion": "[O-]Cc1ccccc1Cl", "electron_affinity_kcal_per_mol": 53.3}
{"radical": "[O]Cc1ccccc1F", "anion": "[O-]Cc1ccccc1F", "electron_affinity_kcal_per_mol": 52.0}
{"radical": "OCc1ccccc1[S]", "anion": "OCc1ccccc1[S-]", "electron_affinity_kcal_per_mol": 63.9}
{"radical": "[O]c1ccccc1-c1ccccc1", "anion": "[O-]c1ccccc1-c1ccccc1", "electron_affinity_kcal_per_mol": 57.1}
{"radical": "[O]c1ccccc1C(F)(F)F", "anion": "[O-]c1ccccc1C(F)(F)F", "electron_affinity_kcal_per_mol": 65.8}